Distorted molecules, calculated positions (Å) and forces (eV/Å, ±0.009). Atoms in the order of the SMILES, hydrogens last

CSCCCC(C)=O:

Energy above the relaxed shape: 0.327 eV

atom x y z Fx Fy Fz
C1 -0.715 -0.884 2.205 0.760 1.093 3.334
S2 0.076 0.689 1.787 0.133 -0.525 0.489
C3 -1.161 1.325 0.698 0.689 0.549 -2.263
C4 -1.298 0.552 -0.668 0.217 2.299 0.068
C5 0.045 0.460 -1.383 -0.815 -0.458 -1.404
C6 0.841 -0.742 -0.953 1.136 -0.300 -0.213
C7 2.345 -0.607 -0.986 0.358 0.841 -1.001
O8 0.353 -1.811 -0.660 -0.601 0.014 0.061
H9 -0.072 -1.340 3.021 -0.720 0.494 -0.988
H10 -1.708 -0.712 2.652 0.354 -0.025 -0.338
H11 -0.738 -1.526 1.405 -0.145 -1.444 -1.926
H12 -2.114 1.347 1.163 -0.821 0.207 0.627
H13 -0.819 2.372 0.462 -0.508 -0.910 0.283
H14 -1.701 -0.412 -0.536 -0.368 -1.244 0.319
H15 -2.035 1.107 -1.294 0.527 -0.243 0.421
H16 -0.126 0.340 -2.504 0.195 -0.044 1.233
H17 0.643 1.357 -1.302 0.105 0.281 0.255
H18 2.831 -1.547 -0.764 -0.037 -0.099 0.046
H19 2.647 0.160 -0.275 0.014 -0.043 0.148
H20 2.702 -0.224 -1.986 -0.474 -0.447 0.851

C=C(C)C1=C[C@H](C(=O)O)C1:

Energy above the relaxed shape: 0.248 eV

atom x y z Fx Fy Fz
C1 1.928 0.816 -1.817 -1.741 -0.860 0.994
C2 0.589 0.703 -1.527 2.264 0.011 0.006
C3 -0.462 1.358 -2.310 0.570 1.340 -2.207
C4 0.161 -0.064 -0.388 0.229 -0.364 0.351
C5 -1.049 -0.336 0.137 1.667 -0.603 0.485
C6 -0.476 -1.212 1.247 0.040 0.513 0.095
C7 -0.741 -0.657 2.632 0.475 -1.202 -0.486
O8 0.040 -0.051 3.301 0.417 0.727 0.302
O9 -1.947 -1.015 3.091 -0.406 -0.585 -1.497
C10 0.928 -0.895 0.645 0.215 0.999 -0.046
H11 2.264 1.356 -2.669 0.233 0.374 -0.444
H12 2.649 0.284 -1.199 -0.080 0.224 -0.180
H13 -0.005 1.945 -3.183 -0.622 -0.678 1.291
H14 -1.052 2.037 -1.716 -0.222 0.245 0.240
H15 -1.126 0.647 -2.773 -0.357 -0.391 -0.013
H16 -2.021 -0.059 -0.093 -1.624 0.429 -0.386
H17 -0.751 -2.257 1.186 -0.187 -0.183 0.152
H18 -2.043 -0.597 3.923 -0.199 0.641 1.490
H19 1.488 -1.727 0.228 -0.133 -0.219 0.076
H20 1.603 -0.294 1.290 -0.538 -0.418 -0.225

C=C[C@H](O/C=C/[S@](C)=O)C(C)(C)C:

Energy above the relaxed shape: 1.446 eV

atom x y z Fx Fy Fz
C1 -2.205 -0.754 -0.175 2.444 0.312 0.748
C2 -1.082 -0.840 0.598 -5.554 -0.825 -1.367
C3 0.223 -0.519 0.248 4.831 2.856 0.563
O4 0.413 0.226 -0.979 -0.989 0.168 0.946
C5 0.100 1.532 -0.895 0.349 0.980 -2.742
C6 -0.388 2.334 0.039 -0.727 -3.250 3.782
S7 -0.587 3.999 -0.165 -1.434 1.775 -1.815
C8 -2.452 4.012 0.059 1.256 0.103 -0.143
O9 -0.405 4.281 -1.634 0.220 -0.040 0.952
C10 1.202 -1.676 0.161 0.949 -2.027 -0.328
C11 1.157 -2.504 1.444 -0.404 -0.371 -0.306
C12 0.835 -2.622 -0.983 -2.045 4.116 -2.498
C13 2.674 -1.256 -0.080 -2.354 4.181 2.449
H14 -2.098 -0.359 -1.150 -0.161 0.297 -0.918
H15 -3.169 -1.013 0.171 -0.653 -0.283 0.402
H16 -1.282 -1.242 1.543 0.317 -0.438 1.490
H17 0.601 0.220 1.084 -0.257 -1.345 -1.154
H18 0.263 2.042 -1.866 0.133 -0.491 0.548
H19 -0.693 1.912 1.089 0.619 1.016 -1.957
H20 -2.592 3.660 1.076 -0.460 -0.080 0.018
H21 -2.791 5.043 -0.075 0.164 -0.227 0.107
H22 -2.858 3.358 -0.720 0.104 0.069 0.340
H23 1.341 -1.866 2.282 -0.035 0.359 0.803
H24 1.936 -3.267 1.450 -0.008 0.034 -0.175
H25 0.192 -3.022 1.547 0.307 0.229 0.126
H26 0.915 -2.024 -1.993 0.094 -1.065 1.725
H27 -0.214 -2.907 -0.994 0.033 -0.424 0.409
H28 1.484 -3.400 -1.049 1.654 -2.397 -0.022
H29 2.937 -0.611 0.848 -0.064 -0.896 -1.339
H30 2.712 -0.556 -0.912 0.320 -0.343 -0.248
H31 3.352 -2.023 -0.107 1.352 -1.989 -0.396